Geometry, calculated (isolated molecules, Å, at the energy minimum):

**COC(=O)/C=C/C=C\c1ccc(C#N)cc1, C13H11NO2**

Rotational constants (GHz): 1.061, 0.198, 0.171

27
C13H11NO2
C -2.496 0.950 -1.903
H -4.464 0.021 -3.377
O -3.564 1.607 -2.387
C 0.825 -1.156 1.275
C 2.938 -2.307 1.258
C -1.985 1.607 -0.684
C -0.882 1.140 -0.078
H 1.099 1.927 2.619
H 3.353 0.947 2.087
C 1.463 0.042 1.614
O -2.035 -0.042 -2.412
C 3.696 -3.510 1.070
C 3.588 -1.126 1.622
H -4.951 1.675 -3.845
C 1.553 -2.321 1.092
H -2.528 2.464 -0.311
C -0.316 1.757 1.102
C -4.121 1.033 -3.573
C 2.850 0.032 1.804
C 0.730 1.298 1.817
H -0.389 0.284 -0.520
H -3.378 1.008 -4.366
H -0.251 -1.182 1.181
H 4.659 -1.124 1.761
H 1.055 -3.243 0.830
H -0.757 2.698 1.407
N 4.310 -4.480 0.918

**COC(=O)/C=C\C=C/c1ccc(C#N)cc1, C13H11NO2**

Rotational constants (GHz): 1.922, 0.167, 0.156

27
C13H11NO2
C 2.504 -1.849 -1.081
H -3.278 2.861 4.032
H -2.978 0.780 0.253
H 2.823 -2.576 -0.346
H -0.991 -0.203 -0.569
C 2.853 -1.218 -4.725
O -1.596 1.059 3.234
C 1.331 0.178 -1.633
C -2.147 0.641 0.928
C -2.377 1.098 2.313
H -3.877 1.253 4.464
C 1.710 -0.770 -0.675
H 0.771 1.050 -1.329
C -3.953 2.060 3.741
C 1.346 -0.650 0.743
C 2.468 -1.065 -3.353
H -4.972 2.421 3.673
C -1.009 0.080 0.477
H 0.080 -0.156 2.331
H 2.116 -0.955 1.442
C 2.875 -2.007 -2.405
H 3.479 -2.848 -2.712
O -3.625 1.586 2.431
C 1.701 0.033 -2.961
H 1.411 0.771 -3.695
C 0.173 -0.230 1.258
N 3.163 -1.342 -5.835

**COC(=O)/C=C\C=C\c1ccc(C#N)cc1, C13H11NO2**

Rotational constants (GHz): 1.618, 0.165, 0.150

27
C13H11NO2
C -1.554 -0.834 1.699
H -1.502 -5.327 -0.631
N 3.502 5.009 -3.206
C 1.236 4.135 -0.679
C -1.245 -3.171 0.863
C 0.356 1.957 -0.066
C -1.179 -5.457 0.399
H -1.037 1.734 1.574
H -0.093 -5.476 0.431
O -1.682 -4.393 1.214
H 2.503 1.716 -2.694
C 2.822 4.356 -2.532
C -0.503 1.171 0.814
C 0.432 3.341 0.125
H -0.177 -0.776 0.031
C 1.115 1.382 -1.096
H -1.594 -6.365 0.820
H -0.148 3.797 0.915
C 1.920 2.164 -1.903
H -2.489 -2.529 2.520
C -0.679 -0.164 0.764
C 1.985 3.546 -1.697
H 1.076 0.316 -1.267
C -1.816 -2.153 1.764
H 1.288 5.202 -0.523
H -2.044 -0.197 2.428
O -0.493 -2.984 -0.066

**NC[C@@H](CC(N)=O)C(F)(F)F, C5H9F3N2O**

Rotational constants (GHz): 1.737, 0.736, 0.616

20
C5H9F3N2O
H 0.750 1.195 -1.809
C -0.312 -0.460 2.077
H -0.514 -1.708 0.421
F -0.023 0.806 2.434
F 0.548 -1.251 2.724
H -1.583 2.114 -0.768
O 1.450 -1.856 -1.827
C 1.183 -0.436 0.083
F -1.532 -0.726 2.561
H 1.853 -1.127 0.588
N -0.870 1.596 -0.270
H 1.094 0.199 -3.191
N 1.165 0.364 -2.203
H -0.790 2.026 0.642
H -1.401 -0.204 -1.150
H 1.494 0.584 0.295
H -2.253 0.076 0.359
C -1.291 0.197 -0.143
C 1.279 -0.728 -1.403
C -0.248 -0.661 0.579

**COC(=O)c1ccnc(S(C)(=O)=O)c1, C8H9NO4S**

Rotational constants (GHz): 1.230, 0.352, 0.291

23
C8H9NO4S
C -1.411 -1.991 3.481
C 1.365 -1.008 -1.785
H 1.573 3.317 -1.180
H 1.319 2.742 -2.864
H 2.033 -1.423 -2.527
O -1.024 -1.277 2.299
C -0.204 -1.952 1.491
S -0.554 2.368 -1.504
C 1.015 -1.739 -0.656
H -1.921 -2.911 3.211
C 0.880 3.254 -2.014
O 0.198 -3.067 1.706
H -2.075 -1.323 4.016
H -0.964 0.632 0.747
H -0.535 -2.228 4.078
C -0.312 0.126 0.052
O -1.430 2.241 -2.628
H 1.396 -2.736 -0.491
C 0.163 -1.162 0.277
O -1.036 2.923 -0.273
C 0.093 0.748 -1.118
N 0.909 0.223 -2.027
H 0.523 4.243 -2.293

**CC(C)(C)[C@@]1(C(=O)O[Si](C)(C)C)CCCCO1, C13H26O3Si**

Rotational constants (GHz): 0.604, 0.336, 0.283

43
C13H26O3Si
C -0.159 -0.346 -0.487
C 1.762 0.962 -1.375
C 0.669 0.938 -0.301
H -2.165 -1.833 2.983
H -3.655 -1.103 0.405
H -0.720 -2.842 2.922
H -0.019 2.647 -2.505
C -0.817 2.350 -1.825
H 0.354 -3.849 0.202
H -1.195 -4.629 -0.105
C 2.836 -0.086 -1.102
H 3.875 1.047 0.408
C 3.372 0.082 0.312
H 1.308 0.797 -2.348
H -3.042 -1.642 -1.165
H 3.635 0.002 -1.838
C -0.641 -3.696 -0.218
C 2.216 0.021 1.289
C -1.694 -2.668 2.465
H -3.820 -2.792 -0.072
H 1.766 -0.977 1.274
H 2.220 1.952 -1.373
O -0.549 -0.924 0.648
Si -1.522 -2.314 0.653
H -1.278 1.444 -2.214
C -0.302 2.162 -0.398
H 0.751 3.371 1.071
H -1.169 1.719 1.547
H -0.254 4.280 -0.067
C 0.428 3.435 0.035
H -2.152 1.160 0.186
O -0.455 -0.780 -1.578
H -2.087 2.876 0.569
H 2.536 0.233 2.307
H 1.299 3.640 -0.586
C -3.162 -1.923 -0.120
H -2.306 -3.556 2.630
H 4.095 -0.697 0.558
H -0.536 -3.481 -1.280
H -1.565 3.144 -1.828
O 1.228 1.001 1.000
H 2.408 -1.086 -1.215
C -1.498 1.959 0.537